# Tautomers, computed (isolated molecules, 298.15 K, from a machine-learned potential, ±1.5 kJ/mol)

| tautomer A | tautomer B | ΔH (A to B) (kJ/mol) | ΔG (A to B) (kJ/mol) | B at equilibrium (%) |
| --- | --- | --- | --- | --- |
| O=CC=C(O)O | O=C(O)C=CO | -31.7 | -32.5 | >99 |
| O=CCC(=O)O | O=C(O)C=CO | -16.4 | -9.2 | 98 |
| S=C1N=C(S)CO1 | Sc1coc(S)n1 | -5.7 | -9.0 | 97 |
| S=C1COC(=S)N1 | Sc1coc(S)n1 | 44.4 | 40.2 | <1 |
| S=C1COC(S)=N1 | Sc1coc(S)n1 | -3.6 | -6.8 | 94 |
| S=c1[nH]c(S)co1 | Sc1coc(S)n1 | 8.3 | 5.7 | 9 |
| COCNC=[N+]([O-])O | COCNC[N+](=O)[O-] | -44.6 | -41.4 | >99 |
| CC(=O)CCC#N | CC(O)=CCC#N | 47.5 | 52.1 | <1 |
| C=C(O)CCC#N | CC(O)=CCC#N | -2.3 | -1.3 | 63 |
| CSCCC=C(O)O | CSCCCC(=O)O | -97.3 | -96.8 | >99 |
| NCN1CC(S)C=C1O | NCN1CC(S)CC1=O | -97.5 | -101.9 | >99 |
| N#Cc1coc(=S)[nH]1 | N#Cc1coc(S)n1 | -2.0 | -3.3 | 79 |
| C#CC(=O)CC(C)=O | C#CC(O)=CC(C)=O | -20.8 | -16.1 | >99 |
| C#CC(O)=CC(=C)O | C#CC(O)=CC(C)=O | -71.4 | -72.6 | >99 |
| C#CC(=O)C=C(C)O | C#CC(O)=CC(C)=O | -0.1 | -1.6 | 65 |
| C#CC(=O)CC(=C)O | C#CC(O)=CC(C)=O | -63.4 | -63.6 | >99 |